# Computed geometry (gas phase, Å, at the energy minimum)

## O=S(=O)(N[C@@H]1CCSCS1)[C@@H]1CC[C@H]2CCNCN[C@@H]2S1, C12H23N3O2S4

Rotational constants (GHz): 0.391, 0.120, 0.104

44
O=S(=O)(N[C@@H]1CCSCS1)[C@@H]1CC[C@H]2CCNCN[C@@H]2S1 C12H23N3O2S4
O 0.2118 2.5237 -2.6648
S 0.1771 2.6282 -1.2393
O 0.5639 3.8196 -0.5600
N -1.3398 2.3000 -0.7749
C -2.3247 1.6219 -1.5840
C -3.4096 2.5861 -2.0442
C -4.4254 1.9605 -2.9896
S -5.4760 0.7150 -2.2151
C -4.1740 -0.4258 -1.7372
S -2.9601 0.2379 -0.5758
C 1.2015 1.3022 -0.6085
C 0.8130 -0.0300 -1.2263
C 1.6759 -1.1653 -0.6965
C 1.5105 -1.4323 0.7990
C 2.2824 -2.7083 1.1510
C 2.4150 -3.0815 2.6270
N 3.2758 -2.1948 3.3956
C 2.6373 -0.9894 3.8945
N 1.6356 -0.3556 3.0519
C 1.9392 -0.2343 1.6458
S 1.0833 1.3217 1.2005
H -1.6119 2.6775 0.1192
H -1.8055 1.2148 -2.4523
H -2.8985 3.4005 -2.5635
H -3.9165 3.0005 -1.1714
H -5.1071 2.7220 -3.3642
H -3.9237 1.5157 -3.8521
H -4.6484 -1.2659 -1.2343
H -3.6631 -0.7979 -2.6257
H 2.2069 1.5986 -0.9212
H -0.2364 -0.2381 -1.0036
H 0.9240 0.0494 -2.3086
H 2.7310 -0.9535 -0.9030
H 1.4324 -2.0782 -1.2439
H 0.4450 -1.5905 1.0071
H 1.8104 -3.5381 0.6172
H 3.2963 -2.6256 0.7418
H 1.4357 -3.1133 3.1104
H 2.8205 -4.0928 2.6863
H 4.0975 -1.9626 2.8560
H 3.4295 -0.2726 4.1095
H 2.1315 -1.2124 4.8343
H 0.7228 -0.7693 3.1757
H 3.0151 -0.0676 1.5374

## O=S(=O)(N[C@@H]1CCSCS1)[C@@H]1CC[C@H]2CCNCN[C@H]2S1, C12H23N3O2S4

Rotational constants (GHz): 0.380, 0.151, 0.122

44
O=S(=O)(N[C@@H]1CCSCS1)[C@@H]1CC[C@H]2CCNCN[C@H]2S1 C12H23N3O2S4
O 3.5747 -0.4491 -1.3105
S 2.8418 -0.2274 -0.1069
O 3.3925 0.4986 0.9914
N 2.4530 -1.7105 0.4441
C 1.7469 -1.9133 1.6988
C 2.3847 -3.0560 2.4838
C 2.6261 -4.3218 1.6637
S 1.2708 -4.7270 0.5188
C -0.0863 -3.9965 1.4455
S -0.0548 -2.1840 1.4921
C 1.3057 0.5655 -0.5848
C 1.5154 1.6979 -1.5779
C 0.1578 2.1838 -2.0752
C -0.7891 2.7214 -1.0008
C -2.0804 3.2001 -1.6941
C -3.3976 3.0926 -0.9203
N -3.9845 1.7570 -0.8717
C -3.3090 0.8151 -0.0203
N -1.8910 0.5937 -0.3323
C -1.0635 1.7088 0.1156
S 0.4754 1.1684 0.9062
H 2.2167 -2.3635 -0.2932
H 1.8300 -0.9923 2.2701
H 3.3485 -2.7084 2.8579
H 1.7573 -3.2732 3.3481
H 3.5037 -4.1989 1.0321
H 2.8013 -5.1657 2.3280
H -1.0065 -4.2752 0.9373
H -0.1100 -4.4100 2.4522
H 0.7092 -0.2309 -1.0375
H 2.0710 2.5019 -1.0922
H 2.1087 1.3318 -2.4159
H 0.3069 2.9668 -2.8217
H -0.3464 1.3560 -2.5819
H -0.3125 3.5766 -0.5128
H -2.2108 2.6318 -2.6195
H -1.9336 4.2399 -1.9963
H -3.2891 3.4522 0.1057
H -4.1258 3.7483 -1.3991
H -4.0292 1.3827 -1.8114
H -3.8151 -0.1451 -0.1043
H -3.4233 1.1736 1.0119
H -1.5842 -0.2533 0.1334
H -1.5555 2.2373 0.9439

## CC[C@@H]1CCC[C@@H](C(=O)OC)O1, C9H16O3

Rotational constants (GHz): 1.845, 0.569, 0.505

28
CC[C@@H]1CCC[C@@H](C(=O)OC)O1 C9H16O3
C 0.1250 -2.2811 2.7162
C 1.1845 -1.6586 1.8166
C 0.6805 -0.5351 0.9292
C 0.1233 0.6598 1.6859
C -0.4297 1.6853 0.7037
C -1.4793 1.0176 -0.1740
C -0.8978 -0.2260 -0.8457
C 0.0741 0.1317 -1.9668
O 1.2213 -0.2164 -2.0527
O -0.5429 0.8886 -2.8916
C 0.2791 1.2399 -4.0102
O -0.3205 -1.1110 0.0787
H -0.2495 -1.5719 3.4534
H -0.7178 -2.6341 2.1254
H 0.5388 -3.1297 3.2588
H 1.6066 -2.4251 1.1655
H 2.0064 -1.2635 2.4177
H 1.5079 -0.1946 0.3002
H -0.6756 0.3313 2.3540
H 0.9168 1.0903 2.2995
H -0.8608 2.5380 1.2279
H 0.3839 2.0704 0.0809
H -1.8657 1.6949 -0.9333
H -2.3164 0.6912 0.4458
H -1.7040 -0.7845 -1.3244
H -0.3475 1.8470 -4.6535
H 1.1488 1.8009 -3.6779
H 0.6109 0.3445 -4.5292